# Conformers, calculated (isolated molecules, atoms numbered as in the SMILES, hydrogens last, ±0.004 eV)

## C1C[C@@H]2[C@@H](CCCN3CCCC3)CCO[C@H]2C1

| conformer | shape | ΔE (eV) |
| --- | --- | --- |
| 1 | C3-C4-C5-C6 -171°; C4-C5-C6-C7 83°; C5-C6-C7-N8 -62°; C6-C7-N8-C9 174°; C2 on C3 equatorial; C5 on C4 equatorial; C17 on C16 equatorial | 0.000 |
| 2 | C3-C4-C5-C6 -79°; C4-C5-C6-C7 -178°; C5-C6-C7-N8 -58°; C6-C7-N8-C9 177°; C2 on C3 equatorial; C5 on C4 equatorial; C17 on C16 equatorial | 0.003 |
| 3 | C3-C4-C5-C6 -76°; C4-C5-C6-C7 -176°; C5-C6-C7-N8 58°; C6-C7-N8-C9 66°; C2 on C3 equatorial; C5 on C4 equatorial; C17 on C16 equatorial | 0.016 |
| 4 | C3-C4-C5-C6 -80°; C4-C5-C6-C7 -179°; C5-C6-C7-N8 -177°; C6-C7-N8-C9 174°; C2 on C3 equatorial; C5 on C4 equatorial; C17 on C16 equatorial | 0.025 |
| 5 | C3-C4-C5-C6 -143°; C4-C5-C6-C7 -63°; C5-C6-C7-N8 -172°; C6-C7-N8-C9 175°; C2 on C3 equatorial; C5 on C4 equatorial; C17 on C16 equatorial | 0.090 |

## C1C[C@@H]2[C@H](CCCN3CCCC3)CCO[C@@H]2C1

| conformer | shape | ΔE (eV) |
| --- | --- | --- |
| 1 | C3-C4-C5-C6 61°; C4-C5-C6-C7 175°; C5-C6-C7-N8 58°; C6-C7-N8-C9 -175°; C2 on C3 axial; C5 on C4 equatorial; C17 on C16 equatorial | 0.000 |
| 2 | C3-C4-C5-C6 59°; C4-C5-C6-C7 178°; C5-C6-C7-N8 -176°; C6-C7-N8-C9 -67°; C2 on C3 axial; C5 on C4 equatorial; C17 on C16 equatorial | 0.020 |
| 3 | C3-C4-C5-C6 58°; C4-C5-C6-C7 62°; C5-C6-C7-N8 -80°; C6-C7-N8-C9 -75°; C2 on C3 axial; C5 on C4 equatorial; C17 on C16 equatorial | 0.025 |
| 4 | C3-C4-C5-C6 169°; C4-C5-C6-C7 -177°; C5-C6-C7-N8 -176°; C6-C7-N8-C9 175°; C2 on C3 axial; C5 on C4 equatorial; C17 on C16 equatorial | 0.040 |
| 5 | C3-C4-C5-C6 177°; C4-C5-C6-C7 -61°; C5-C6-C7-N8 -179°; C6-C7-N8-C9 68°; C2 on C3 axial; C5 on C4 equatorial; C17 on C16 equatorial | 0.058 |

## C1C[C@@H]2[C@H](CCCN3CCCC3)CCO[C@H]2C1

| conformer | shape | ΔE (eV) |
| --- | --- | --- |
| 1 | C3-C4-C5-C6 174°; C4-C5-C6-C7 -177°; C5-C6-C7-N8 -177°; C6-C7-N8-C9 -69°; C2 on C3 equatorial; C5 on C4 axial; C17 on C16 equatorial | 0.000 |
| 2 | C3-C4-C5-C6 94°; C4-C5-C6-C7 -179°; C5-C6-C7-N8 60°; C6-C7-N8-C9 -99°; C2 on C3 equatorial; C5 on C4 axial; C17 on C16 equatorial | 0.094 |
| 3 | C3-C4-C5-C6 166°; C4-C5-C6-C7 -90°; C5-C6-C7-N8 60°; C6-C7-N8-C9 -94°; C2 on C3 equatorial; C5 on C4 axial; C17 on C16 equatorial | 0.125 |
| 4 | C3-C4-C5-C6 -179°; C4-C5-C6-C7 -56°; C5-C6-C7-N8 -52°; C6-C7-N8-C9 -66° | 0.167 |
| 5 | C3-C4-C5-C6 -179°; C4-C5-C6-C7 -174°; C5-C6-C7-N8 60°; C6-C7-N8-C9 -176° | 0.177 |

## CS[C@@H](N)C(=O)NCBr

| conformer | shape | ΔE (eV) |
| --- | --- | --- |
| 1 | C1-S2-C3-N4 -68°; S2-C3-N4-H14 -34°; S2-C3-C5-O6 -107°; C3-C5-N7-C8 -167°; C5-N7-C8-Br9 82° | 0.000 |
| 2 | C1-S2-C3-N4 -60°; S2-C3-N4-H14 -85°; S2-C3-C5-O6 -142°; C3-C5-N7-C8 -174°; C5-N7-C8-Br9 86° | 0.003 |
| 3 | C1-S2-C3-N4 168°; S2-C3-N4-H14 -53°; S2-C3-C5-O6 88°; C3-C5-N7-C8 167°; C5-N7-C8-Br9 -84° | 0.065 |
| 4 | C1-S2-C3-N4 165°; S2-C3-N4-H14 -51°; S2-C3-C5-O6 87°; C3-C5-N7-C8 -176°; C5-N7-C8-Br9 92° | 0.070 |
| 5 | C1-S2-C3-N4 -74°; S2-C3-N4-H14 50°; S2-C3-C5-O6 31°; C3-C5-N7-C8 173°; C5-N7-C8-Br9 -87° | 0.097 |

18
CS[C@@H](N)C(=O)NCBr conformer 1, 0.000 eV
C -1.267 0.116 -1.824
S -0.951 -1.468 -1.023
C 0.744 -1.177 -0.374
N 1.799 -1.056 -1.332
C 0.706 0.084 0.474
O 1.190 1.130 0.097
N 0.066 -0.047 1.681
C -0.265 1.106 2.425
Br -1.947 1.953 1.816
H -2.187 -0.005 -2.388
H -0.459 0.360 -2.510
H -1.391 0.912 -1.093
H 0.902 -2.044 0.270
H 1.641 -1.652 -2.131
H 1.891 -0.093 -1.627
H -0.529 -0.853 1.783
H -0.438 0.869 3.465
H 0.495 1.864 2.292

18
CS[C@@H](N)C(=O)NCBr conformer 2, 0.003 eV
C 1.359 0.119 1.793
S 0.028 -1.095 1.754
C -1.181 -0.145 0.778
N -1.549 1.086 1.425
C -0.671 0.182 -0.629
O -0.904 1.248 -1.159
N -0.005 -0.832 -1.257
C 0.611 -0.611 -2.506
Br 2.440 0.121 -2.333
H 0.951 1.072 2.120
H 2.092 -0.237 2.512
H 1.830 0.220 0.816
H -2.006 -0.855 0.648
H -2.287 0.945 2.097
H -1.831 1.763 0.727
H 0.326 -1.581 -0.666
H 0.062 0.135 -3.065
H 0.736 -1.534 -3.056

18
CS[C@@H](N)C(=O)NCBr conformer 3, 0.065 eV
C 0.578 -2.417 1.119
S -0.818 -1.808 0.159
C 0.063 -0.691 -0.975
N -0.893 -0.330 -2.007
C 0.510 0.518 -0.174
O 1.573 0.534 0.416
N -0.382 1.552 -0.152
C -0.221 2.610 0.766
Br -0.984 2.208 2.544
H 1.076 -1.598 1.631
H 0.164 -3.109 1.848
H 1.283 -2.945 0.481
H 0.965 -1.200 -1.320
H -1.289 -1.166 -2.417
H -0.435 0.191 -2.744
H -1.285 1.365 -0.560
H -0.737 3.502 0.438
H 0.831 2.783 0.948

18
CS[C@@H](N)C(=O)NCBr conformer 4, 0.070 eV
C -1.959 1.042 -1.850
S -2.105 0.056 -0.350
C -0.656 0.688 0.551
N -0.805 0.260 1.932
C 0.600 0.108 -0.078
O 1.150 0.650 -1.018
N 1.008 -1.075 0.460
C 2.195 -1.699 0.038
Br 3.761 -1.172 1.128
H -2.754 0.707 -2.512
H -2.092 2.099 -1.631
H -0.994 0.875 -2.321
H -0.615 1.768 0.397
H -1.724 0.512 2.273
H -0.121 0.724 2.517
H 0.529 -1.379 1.293
H 2.439 -1.389 -0.970
H 2.143 -2.775 0.140